## Electron affinities of radicals, computed (isolated molecules, 298.15 K, machine-learned potential, ±2 kJ/mol)

radical,anion,electron affinity (kJ/mol)
CC(C)c1ccc(C[NH])o1,CC(C)c1ccc(C[NH-])o1,95
[S]c1c[nH]c2cc(S)ccc12,[S-]c1c[nH]c2cc(S)ccc12,203
[S]c1ccc2c(S)c[nH]c2c1,[S-]c1ccc2c(S)c[nH]c2c1,224
[NH]c1nc([N+](=O)[O-])c[nH]1,[NH-]c1nc([N+](=O)[O-])c[nH]1,233
SC1=C[N]c2cc(S)ccc21,Sc1ccc2c(S)c[n-]c2c1,260
CC(C=N[O])(c1nc(S)n[nH]1)S(N)(=O)=O,CC(C=N[O-])(c1nc(S)n[nH]1)S(N)(=O)=O,270
CC(C=NO)(c1nc([S])n[nH]1)S(N)(=O)=O,CC(C=NO)(c1nc([S-])n[nH]1)S(N)(=O)=O,279
NC1=NC([N+](=O)[O-])=C[N]1,Nc1nc([N+](=O)[O-])c[n-]1,290
C#Cc1cccc(S(=O)(=O)[N]COC)c1,C#Cc1cccc(S(=O)(=O)[N-]COC)c1,338
O=C(O)[N]c1ncsn1,O=C(O)[N-]c1ncsn1,348
[C]#Cc1cccc(S(=O)(=O)NCOC)c1,[C-]#Cc1cccc(S(=O)(=O)NCOC)c1,348
[O]C(=O)Nc1ncsn1,O=C([O-])Nc1ncsn1,366
CC(C=NO)(C1=NC(S)=N[N]1)S(N)(=O)=O,CC(C=NO)(c1nc(S)n[n-]1)S(N)(=O)=O,374
CC(C=NO)(c1nc(S)n[nH]1)S([NH])(=O)=O,CC(C=NO)(c1nc(S)n[nH]1)S([NH-])(=O)=O,407